Distorted molecules, computed positions (pm), relaxed positions (pm), forces (nN, ±0.014) and work on the way back, half of force times distance (zJ). Atoms in the order of the SMILES, hydrogens last

# COC(=O)[C@H](Cl)CC(C)=O

atom  x (pm)  y (pm)  z (pm)  x0 (pm)  y0 (pm)  z0 (pm)  Fx (nN)  Fy (nN)  Fz (nN)  work (zJ)
C1    133.1   203.5   -237.6  138.2    205.6    -228.9   1.646    3.478    8.062    43
O2    119.1   70.6    -208.8  112.3    68.2     -197.3   -5.057   -5.067   4.186    47
C3    8.0     36.4    -115.7  10.9     49.2     -113.3   1.930    17.450   -2.416   112
O4    -60.6   132.3   -68.5   -55.8    136.9    -64.9    3.683    -6.130   -2.630   -10
C5    -3.4    -97.1   -92.6   -11.7    -98.5    -87.1    -2.582   -7.153   2.986    24
Cl6   -109.0  -153.3  -225.8  -108.9   -162.7   -223.0   -0.044   -0.728   -0.314   3
C7    -82.7   -114.8  42.8    -85.1    -119.4   43.2     8.617    -11.462  -2.711   15
C8    -6.4    -70.7   156.8   -1.9     -71.3    160.4    6.773    3.020    0.913    16
C9    -81.9   -57.8   284.2   -72.2    -62.1    292.8    5.867    -8.289   3.639    62
O10   114.8   -36.2   143.4   114.7    -41.8    146.2    -5.021   -1.615   1.166    6
H11   169.7   267.4   -135.6  164.9    260.0    -138.7   -1.677   -2.594   -4.022   20
H12   214.6   203.3   -298.8  220.8    204.2    -298.9   2.981    0.945    -3.330   10
H13   46.6    251.6   -270.6  50.0     251.0    -273.6   -2.131   0.945    -1.317   -2
H14   94.2    -144.7  -101.3  83.4     -150.5   -89.4    -0.531   -0.428   0.464    7
H15   -160.1  -59.6   47.2    -180.2   -66.4    41.7     -9.745   5.458    -0.848   82
H16   -106.7  -232.2  59.0    -107.0   -225.4   57.1     0.346    4.387    -0.727   16
H17   -144.4  14.6    303.3   -143.8   19.9     288.6    -5.621   6.569    -0.255   18
H18   -15.2   -52.3   372.2   -0.2     -43.7    371.9    0.775    0.546    -1.175   8
H19   -131.6  -152.3  316.9   -128.4   -153.3   313.0    -0.207   0.667    -1.667   3

Sum of the work: 479 zJ. Energy above the relaxed shape: 492 zJ

# Clc1ccc(-c2ccnc(Br)n2)cc1

atom  x (pm)  y (pm)  z (pm)  x0 (pm)  y0 (pm)  z0 (pm)  Fx (nN)  Fy (nN)  Fz (nN)  work (zJ)
Cl1   -2.2    -252.4  -424.2  -6.2     -252.8   -425.5   -0.320   0.231    -0.204   1
C2    -6.3    -163.1  -276.0  -3.9     -164.2   -277.2   1.664    -2.245   0.363    3
C3    59.1    -222.5  -166.5  60.2     -218.1   -166.4   -1.686   4.106    0.866    8
C4    62.1    -149.4  -48.0   61.6     -146.6   -47.6    -1.401   2.143    -0.284   3
C5    -3.2    -21.7   -37.5   -0.5     -21.8    -38.1    1.827    -2.670   -0.476   3
C6    0.3     55.9    87.5    -0.6     56.0     87.5     -0.722   0.577    -0.927   0
C7    58.6    16.6    205.7   60.2     12.4     205.3    2.366    -5.463   -1.682   14
C8    53.1    93.2    314.9   51.9     95.4     315.7    -0.530   2.614    3.029    4
N9    -12.4   209.9   315.2   -10.7    213.5    313.5    -0.365   0.588    -0.859   1
C10   -63.8   241.1   196.0   -64.5    244.1    196.5    -0.080   1.189    1.547    2
Br11  -155.0  407.6   188.6   -154.4   409.9    188.6    0.100    -0.170   0.057    0
N12   -60.2   174.7   83.7    -63.9    174.4    84.5     -0.508   0.119    -0.713   1
C13   -64.1   28.6    -152.1  -64.3    30.3     -151.1   -0.850   3.335    3.088    4
C14   -64.1   -38.7   -268.8  -66.2    -40.2    -270.5   -1.466   -0.735   -3.851   5
H15   107.5   -314.0  -169.3  108.3    -314.6   -173.6   1.066    -2.483   -0.683   3
H16   114.8   -186.4  37.3    112.0    -189.8   37.6     0.290    -0.557   0.403    1
H17   111.4   -80.5   212.3   111.9    -81.9    212.3    -0.640   1.172    -0.127   -1
H18   99.0    67.9    410.3   96.9     67.2     410.0    -0.062   -0.316   -0.486   0
H19   -112.6  127.6   -142.7  -112.3   126.7    -144.0   0.523    -1.155   -0.328   1
H20   -115.4  -0.1    -359.3  -115.6   -0.1     -357.7   0.793    -0.285   1.269    1

Sum of the work: 55 zJ. Energy above the relaxed shape: 54 zJ

# CC#CCOC[N+](=O)[O-]

atom  x (pm)  y (pm)  z (pm)  x0 (pm)  y0 (pm)  z0 (pm)  Fx (nN)  Fy (nN)  Fz (nN)  work (zJ)
C1    -75.3   118.9   -297.2  -94.0    114.5    -283.7   -9.432   -0.502   7.201    138
C2    -89.4   28.6    -152.1  -89.5    33.8     -162.2   1.881    8.654    -14.829  97
C3    -98.6   -34.5   -55.5   -87.1    -33.5    -62.3    -0.409   6.515    -10.285  36
C4    -93.0   -97.8   48.5    -81.9    -115.1   59.1     3.209    -18.779  23.806   306
O5    -64.5   -34.6   181.0   -51.0    -38.4    176.1    2.799    2.221    -1.745   19
C6    69.5    26.0    177.4   65.9     31.4     170.4    -6.513   0.525    -5.764   33
N7    170.9   -70.9   199.6   188.8    -56.3    193.6    11.947   29.480   -3.559   333
O8    302.8   4.9     174.4   294.8    4.0      195.7    -6.966   -1.532   1.913    49
O9    186.7   -174.7  203.3   173.9    -176.1   207.2    -1.286   -28.665  2.364    33
H10   -33.9   216.2   -268.3  -35.8    205.6    -271.0   0.404    -1.054   -0.871   6
H11   -45.8   63.6    -384.0  -52.6    59.2     -367.8   0.680    -0.268   -0.009   -2
H12   -216.3  148.9   -309.8  -196.4   142.4    -307.8   6.958    -1.389   0.020    74
H13   -174.0  -163.9  79.9    -179.2   -158.7   79.7     -1.430   1.031    -0.707   6
H14   -15.7   -201.4  66.8    -9.5     -195.7   48.0     -1.857   4.327    -2.692   32
H15   93.3    59.0    61.4    85.0     79.2     74.2     -0.986   -0.547   5.150    32
H16   67.4    105.5   250.2   68.6     103.8    251.1    0.997    -0.015   0.008    1

Sum of the work: 1193 zJ. Energy above the relaxed shape: 1311 zJ

# C[S@](=O)C1=CCC[C@H]1N

atom  x (pm)  y (pm)  z (pm)  x0 (pm)  y0 (pm)  z0 (pm)  Fx (nN)  Fy (nN)  Fz (nN)  work (zJ)
C1    104.3   -39.0   -259.9  96.7     -39.0    -252.8   -2.590   -3.682   8.839    41
S2    -73.5   -16.5   -196.2  -75.9    -27.9    -203.7   1.293    -7.352   -4.274   56
O3    -138.7  92.3    -263.3  -134.6   89.2     -273.1   -1.273   3.758    -1.713   0
C4    -46.5   21.7    -36.7   -44.8    21.8     -36.8    8.926    -11.978  -6.131   7
C5    -92.6   121.7   8.5     -96.4    132.9    15.7     -10.685  21.396   8.654    171
C6    -63.4   150.9   157.0   -56.1    147.6    160.1    14.687   -4.251   -6.331   51
C7    2.2     5.1     193.4   -6.1     6.5      195.7    -8.021   1.565    -3.172   31
C8    47.9    -47.5   48.8    38.6     -56.1    61.9     -20.093  -9.049   9.272    193
N9    30.4    -200.3  49.7    24.0     -200.0   45.5     0.326    1.788    -3.519   7
H10   96.9    -70.0   -355.0  97.4     -66.1    -358.0   -0.300   -1.530   -5.196   5
H11   148.3   -120.0  -187.8  144.6    -116.6   -193.3   -1.192   2.195    -2.434   13
H12   146.5   51.5    -242.0  143.3    58.2     -238.1   2.567    4.132    0.115    10
H13   -159.4  204.5   -45.0   -155.2   204.3    -40.3    2.453    -3.663   1.190    8
H14   22.1    230.6   174.8   23.5     221.8    169.5    -2.580   -2.009   -1.376   11
H15   -134.8  179.1   211.5   -138.2   180.6    223.7    -9.562   3.012    6.644    59
H16   -93.1   -49.3   237.9   -89.5    -52.8    233.7    3.012    0.567    -2.231   9
H17   71.0    -5.1    267.9   72.8     5.9      270.8    3.600    0.471    2.856    10
H18   135.9   -36.8   46.1    144.3    -33.3    43.8     19.551   3.477    -2.374   91
H19   -62.3   -230.9  60.9    -71.5    -227.8   64.6     -2.796   0.636    -0.543   13
H20   72.4    -260.6  115.5   83.1     -249.4   111.0    2.681    0.520    1.725    13

Sum of the work: 799 zJ. Energy above the relaxed shape: 747 zJ

# N#CCCCN=[N+]=[N-]

atom  x (pm)  y (pm)  z (pm)  x0 (pm)  y0 (pm)  z0 (pm)  Fx (nN)  Fy (nN)  Fz (nN)  work (zJ)
N1    142.0   163.8   -206.6  142.6    161.6    -210.3   0.207    7.448    -4.793   1
C2    138.4   68.6    -148.9  140.4    65.8     -145.6   -0.047   -8.628   5.930    22
C3    130.4   -53.0   -61.8   131.4    -54.8    -63.2    -1.372   -0.242   -4.248   3
C4    -14.6   -101.4  -50.9   -13.6    -100.6   -46.6    2.377    1.559    7.091    17
C5    -99.7   2.3     22.6    -100.0   3.6      21.2     -0.020   1.648    -1.558   2
N6    -42.4   31.0    158.8   -43.9    28.2     155.6    0.469    -2.256   -2.856   7
N7    -101.8  119.0   217.2   -101.7   117.3    218.3    -0.835   1.322    1.435    0
N8    -148.6  197.8   283.7   -147.4   197.1    284.6    -0.237   0.375    0.036    0
H9    189.7   -132.7  -105.4  191.1    -133.0   -110.0   0.275    0.090    -0.380   1
H10   172.3   -32.2   30.6    174.9    -33.1    34.2     0.981    0.935    2.930    6
H11   -53.3   -123.3  -140.9  -56.6    -123.6   -144.1   -2.279   -0.960   -5.135   12
H12   -15.4   -192.4  10.2    -14.1    -192.1   12.7     0.150    0.094    -0.285   0
H13   -203.6  -32.8   28.1    -202.6   -32.7    29.9     0.365    0.167    0.451    1
H14   -100.0  97.7    -39.8   -100.7   96.2     -36.7    -0.033   -1.552   1.377    3

Sum of the work: 74 zJ. Energy above the relaxed shape: 71 zJ

# C/C=N/OC(=O)COC

atom  x (pm)  y (pm)  z (pm)  x0 (pm)  y0 (pm)  z0 (pm)  Fx (nN)  Fy (nN)  Fz (nN)  work (zJ)
C1    122.0   45.4    343.5   119.8    54.9     334.6    0.439    12.253   -0.688   61
C2    120.6   115.0   198.2   120.0    111.5    197.0    0.563    -0.196   1.134    -1
N3    70.8    41.6    103.8   70.2     43.9     101.6    1.280    3.553    0.887    3
O4    75.9    125.7   -19.2   80.9     118.2    -18.8    -0.160   -1.742   2.201    7
C5    34.1    52.3    -120.1  32.6     51.1     -127.8   -0.433   0.258    -11.390  44
O6    34.1    103.3   -236.5  37.6     106.1    -233.7   0.161    -1.366   5.964    7
C7    -20.2   -94.5   -112.8  -23.4    -88.5    -104.1   -7.829   8.753    3.288    53
O8    -78.6   -154.0  -217.5  -65.0    -148.5   -222.7   3.938    -0.845   -2.948   32
C9    -188.1  -91.9   -278.3  -187.7   -96.6    -270.5   -0.959   -4.773   0.866    14
H10   67.0    -39.3   340.5   73.0     -43.2    335.0    -1.246   -4.968   0.036    6
H11   228.0   60.0    375.3   221.8    46.2     371.8    -1.640   -1.812   0.299    17
H12   54.6    123.6   414.9   65.7     120.9    402.2    3.026    -3.168   -2.896   39
H13   168.8   223.8   177.0   162.0    209.9    178.0    -2.123   -4.311   0.937    38
H14   -107.6  -66.5   -40.4   -104.1   -82.2    -30.5    1.920    -1.553   -0.248   14
H15   47.9    -148.5  -67.0   54.9     -150.2   -60.7    4.694    -4.943   3.291    31
H16   -206.4  -157.6  -362.8  -213.6   -153.9   -359.0   -0.258   0.599    -0.550   1
H17   -175.9  7.2     -307.6  -178.5   8.7      -297.2   0.386    2.669    -0.271   0
H18   -264.9  -117.1  -206.7  -266.3   -108.7   -195.3   -1.760   1.592    0.090    8

Sum of the work: 375 zJ. Energy above the relaxed shape: 390 zJ